# Deprotonation enthalpies, calculated (gas phase, 298.15 K, ±0.5 kcal/mol)

## CC(C)(CO)CBr

| ion formed | atom | deprotonation enthalpy (kcal/mol) |
| --- | --- | --- |
| CC(C)(C[O-])CBr | O | 365.8 |

## Cc1snnc1O

| ion formed | atom | deprotonation enthalpy (kcal/mol) |
| --- | --- | --- |
| Cc1snnc1[O-] | O | 339.7 |

## NNC(F)(F)C1CO1

| ion formed | atom | deprotonation enthalpy (kcal/mol) |
| --- | --- | --- |
| N[N-]C(F)(F)C1CO1 | N | 363.3 |
| [NH-]NC(F)(F)C1CO1 | N | 381.3 |

## CSCC(C)(C)C(N)=O

| ion formed | atom | deprotonation enthalpy (kcal/mol) |
| --- | --- | --- |
| CSCC(C)(C)C([NH-])=O | N | 353.5 |

## CC(=O)C=C(O)C=O

| ion formed | atom | deprotonation enthalpy (kcal/mol) |
| --- | --- | --- |
| CC(=O)C=C([O-])C=O | O | 334.0 |
| [CH2-]C(=O)C=C(O)C=O | C | 345.4 |